**Reaction enthalpies from bond strengths, computed (isolated molecules, 298.15 K, bond dissociation enthalpies in kJ/mol, ±3 kJ/mol)**

CN(C)COC(=O)C(O)N(C)C + ClCl (chlorine) → Cl (hydrogen chloride) + CN(C)COC(=O)C(O)(Cl)N(C)C; broken H-C in CN(C)COC(=O)C(O)N(C)C 337.3, Cl-Cl in ClCl (chlorine) 242.0; formed H-Cl in Cl (hydrogen chloride) 431.1, C-Cl in CN(C)COC(=O)C(O)(Cl)N(C)C 287.5; ΔH 579.3 - 718.6 = -139.3 kJ/mol

NC(=O)c1ccc(-c2ccccc2)nc1 + O (water) → Oc1ccccc1 (phenol) + NC(=O)c1cccnc1 (3-carbamoylpyridine); broken C-C in NC(=O)c1ccc(-c2ccccc2)nc1 480.5, O-H in O (water) 496.4; formed C-O in Oc1ccccc1 (phenol) 465.9, C-H in NC(=O)c1cccnc1 (3-carbamoylpyridine) 450.7; ΔH 976.9 - 916.6 = 60.3 kJ/mol